# Bond strengths (computed, isolated molecules, 298.15 K, some bonds left out, machine-learned potential, ±0.5 kcal/mol)

## C#CC(O)C(=O)OCOC

bond: radicals formed | bond dissociation enthalpy (kcal/mol)
C-C: [C]#C + COCOC(=O)[CH]O | 105.2
C-O: C#C[CH]C(=O)OCOC + hydroxyl radical, [OH] | 78.6
C-C: C#C[CH]O + COCO[C]=O | 74.4
C-O: C#CC(O)[C]=O + COC[O] | 98.1
C-O: C#CC(O)C(=O)O[CH2] + methoxy radical, C[O] | 89.6
C-O: C#CC(O)C(=O)OC[O] + methyl radical, [CH3] | 83.3
C-H: [C]#CC(O)C(=O)OCOC + hydrogen atom, [H] | 133.5
C-H: C#C[C](O)C(=O)OCOC + hydrogen atom, [H] | 75.2
O-H: C#CC([O])C(=O)OCOC + hydrogen atom, [H] | 111.5
C-H: C#CC(O)C(=O)O[CH]OC + hydrogen atom, [H] | 98.6
C-H: C#CC(O)C(=O)OCO[CH2] + hydrogen atom, [H] | 98.6

## CS(=O)(=O)CC(O)=Cc1ccc([N+](=O)[O-])cc1

C-S: methyl radical, [CH3] + O=[N+]([O-])c1ccc(C=C(O)C[S](=O)=O)cc1 | 74.1
C-S: C[S](=O)=O + [CH2]C(O)=Cc1ccc([N+](=O)[O-])cc1 | 57.4
C-C: [CH2]S(C)(=O)=O + O=[N+]([O-])c1ccc(C=[C]O)cc1 | 107.1
C-O: CS(=O)(=O)C[C]=Cc1ccc([N+](=O)[O-])cc1 + hydroxyl radical, [OH] | 112.4
C-C: [CH]=C(O)CS(C)(=O)=O + O=[N+]([O-])c1cc[c]cc1 | 122.0
C-H: [CH2]S(=O)(=O)CC(O)=Cc1ccc([N+](=O)[O-])cc1 + hydrogen atom, [H] | 104.9
C-H: CS(=O)(=O)[CH]C(O)=Cc1ccc([N+](=O)[O-])cc1 + hydrogen atom, [H] | 82.7
O-H: CS(=O)(=O)CC([O])=Cc1ccc([N+](=O)[O-])cc1 + hydrogen atom, [H] | 80.6
C-H: CS(=O)(=O)CC(O)=[C]c1ccc([N+](=O)[O-])cc1 + hydrogen atom, [H] | 108.6
C-H: CS(=O)(=O)CC(O)=Cc1[c]cc([N+](=O)[O-])cc1 + hydrogen atom, [H] | 113.3
C-H: CS(=O)(=O)CC(O)=Cc1c[c]c([N+](=O)[O-])cc1 + hydrogen atom, [H] | 115.4
C-N: CS(=O)(=O)CC(O)=Cc1cc[c]cc1 + O=[N+][O-] | 74.4

## CCCCC(C)C(C)=O

C-C: methyl radical, [CH3] + [CH2]CCC(C)C(C)=O | 89.3
C-C: ethyl radical, [CH2]C + [CH2]CC(C)C(C)=O | 88.7
C-C: [CH2]CC + [CH2]C(C)C(C)=O | 89.9
C-C: [CH2]CCC + C[CH]C(C)=O | 79.5
C-C: CCCC[CH]C(C)=O + methyl radical, [CH3] | 80.6
C-C: C[CH]CCCC + acetyl radical, C[C]=O | 81.9
C-C: CCCCC(C)[C]=O + methyl radical, [CH3] | 84.2
C-H: [CH2]CCCC(C)C(C)=O + hydrogen atom, [H] | 101.4
C-H: C[CH]CCC(C)C(C)=O + hydrogen atom, [H] | 98.5
C-H: CC[CH]CC(C)C(C)=O + hydrogen atom, [H] | 99.1
C-H: CCC[CH]C(C)C(C)=O + hydrogen atom, [H] | 99.2
C-H: CCCC[C](C)C(C)=O + hydrogen atom, [H] | 88.5
C-H: [CH2]C(CCCC)C(C)=O + hydrogen atom, [H] | 101.3
C-H: [CH2]C(=O)C(C)CCCC + hydrogen atom, [H] | 96.1

## FC(F)(F)c1cccc(C#Cc2cnsc2)c1

C-F: fluorine atom, [F] + F[C](F)c1cccc(C#Cc2cnsc2)c1 | 119.2
C-C: F[C](F)F + C(#Cc1cnsc1)c1c[c]ccc1 | 110.0
C-C: FC(F)(F)c1c[c]ccc1 + [C]#Cc1cnsc1 | 138.2
C-C: [C]#Cc1cccc(C(F)(F)F)c1 + [c]1cnsc1 | 142.4
C-H: FC(F)(F)c1[c]ccc(C#Cc2cnsc2)c1 + hydrogen atom, [H] | 114.5
C-H: FC(F)(F)c1c[c]cc(C#Cc2cnsc2)c1 + hydrogen atom, [H] | 113.5
C-H: FC(F)(F)c1cc[c]c(C#Cc2cnsc2)c1 + hydrogen atom, [H] | 114.3
C-H: FC(F)(F)c1cccc(C#Cc2[c]nsc2)c1 + hydrogen atom, [H] | 111.9
C-H: FC(F)(F)c1cccc(C#Cc2[c]snc2)c1 + hydrogen atom, [H] | 118.0
C-H: FC(F)(F)c1[c]c(C#Cc2cnsc2)ccc1 + hydrogen atom, [H] | 115.4

## OCc1cnccc1C(F)(F)F

C-O: hydroxyl radical, [OH] + [CH2]c1cnccc1C(F)(F)F | 80.8
C-C: [CH2]O + FC(F)(F)c1[c]cncc1 | 100.1
C-C: OCc1[c]ccnc1 + F[C](F)F | 108.0
C-F: OCc1cnccc1[C](F)F + fluorine atom, [F] | 118.7
O-H: [O]Cc1cnccc1C(F)(F)F + hydrogen atom, [H] | 105.6
C-H: O[CH]c1cnccc1C(F)(F)F + hydrogen atom, [H] | 82.5
C-H: OCc1[c]nccc1C(F)(F)F + hydrogen atom, [H] | 108.2
C-H: OCc1cn[c]cc1C(F)(F)F + hydrogen atom, [H] | 108.2
C-H: OCc1cnc[c]c1C(F)(F)F + hydrogen atom, [H] | 114.5

## O=S(=O)(NCBr)c1cccc(Cl)c1

N-S: O=[S](=O)c1cccc(Cl)c1 + [NH]CBr | 74.7
C-N: [NH]S(=O)(=O)c1cccc(Cl)c1 + [CH2]Br | 90.1
C-Br: [CH2]NS(=O)(=O)c1cccc(Cl)c1 + bromine atom, [Br] | 66.6
C-S: O=[S](=O)NCBr + Clc1c[c]ccc1 | 85.1
C-Cl: O=S(=O)(NCBr)c1c[c]ccc1 + chlorine atom, [Cl] | 96.5
N-H: O=S(=O)([N]CBr)c1cccc(Cl)c1 + hydrogen atom, [H] | 105.4
C-H: O=S(=O)(N[CH]Br)c1cccc(Cl)c1 + hydrogen atom, [H] | 96.5
C-H: O=S(=O)(NCBr)c1[c]ccc(Cl)c1 + hydrogen atom, [H] | 115.0
C-H: O=S(=O)(NCBr)c1c[c]cc(Cl)c1 + hydrogen atom, [H] | 113.5
C-H: O=S(=O)(NCBr)c1cc[c]c(Cl)c1 + hydrogen atom, [H] | 114.9
C-H: O=S(=O)(NCBr)c1[c]c(Cl)ccc1 + hydrogen atom, [H] | 116.0

## O=C(O)CNc1cccc(O)c1

C-O: O=[C]CNc1cccc(O)c1 + hydroxyl radical, [OH] | 110.5
C-C: O=[C]O + [CH2]Nc1cccc(O)c1 | 83.6
C-N: [CH2]C(=O)O + [NH]c1cccc(O)c1 | 69.1
C-N: [NH]CC(=O)O + Oc1c[c]ccc1 | 101.1
C-O: O=C(O)CNc1c[c]ccc1 + hydroxyl radical, [OH] | 111.5
C-H: O=C(O)[CH]Nc1cccc(O)c1 + hydrogen atom, [H] | 78.6
N-H: O=C(O)C[N]c1cccc(O)c1 + hydrogen atom, [H] | 88.3
C-H: O=C(O)CNc1[c]ccc(O)c1 + hydrogen atom, [H] | 113.8
C-H: O=C(O)CNc1c[c]cc(O)c1 + hydrogen atom, [H] | 112.5
C-H: O=C(O)CNc1cc[c]c(O)c1 + hydrogen atom, [H] | 114.3
O-H: [O]c1cccc(NCC(=O)O)c1 + hydrogen atom, [H] | 86.3
C-H: O=C(O)CNc1[c]c(O)ccc1 + hydrogen atom, [H] | 113.9